One bond to hydrogen stretched or pressed, calculated positions (Å) and forces (kcal/mol/Å, ±0.2). Atoms in the order of the SMILES, hydrogens last

| molecule | bond | relaxed length (Å) | length (Å) | force on H, away from its neighbour (kcal/mol/Å) | energy above the relaxed shape (kcal/mol) |
| --- | --- | --- | --- | --- | --- |
| COCCc1cccc(CC#N)c1 | C1–H14 | 1.094 | 0.963 | 143.7 | 8.3 |

## COCCc1cccc(CC#N)c1

atom x y z Fx Fy Fz
C1 -0.019 2.994 -2.539 31.1 9.6 131.8
O2 0.623 1.814 -2.115 2.2 -3.5 2.8
C3 -0.193 0.681 -2.308 0.8 1.0 -0.3
C4 0.518 -0.532 -1.735 0.0 0.4 0.5
C5 0.626 -0.483 -0.235 -0.9 -0.4 0.0
C6 1.605 0.282 0.393 0.1 0.2 -0.2
C7 1.660 0.351 1.780 0.7 0.5 0.3
C8 0.740 -0.344 2.554 -0.3 -0.4 0.6
C9 -0.243 -1.119 1.940 0.3 0.4 -0.9
C10 -1.215 -1.877 2.820 -0.4 -0.6 -0.3
C11 -2.238 -2.607 2.075 0.8 0.7 0.6
N12 -3.041 -3.179 1.472 -0.6 -0.4 -0.4
C13 -0.292 -1.181 0.552 0.6 0.4 0.5
H14 -0.248 2.948 -3.473 -33.8 -7.6 -139.5
H15 -0.930 3.175 -1.962 0.3 0.7 2.7
H16 0.674 3.815 -2.382 0.1 0.4 2.5
H17 -1.159 0.824 -1.808 -0.4 -0.1 0.2
H18 -0.384 0.536 -3.378 -0.3 -0.6 -0.2
H19 1.510 -0.589 -2.185 0.2 0.0 -0.2
H20 -0.033 -1.425 -2.033 0.1 -0.2 -0.2
H21 2.314 0.833 -0.209 0.1 0.1 -0.1
H22 2.422 0.949 2.261 -0.4 -0.3 -0.2
H23 0.786 -0.288 3.634 0.2 0.0 -0.2
H24 -1.721 -1.191 3.500 -0.1 0.3 0.1
H25 -0.677 -2.596 3.439 0.2 -0.1 0.2
H26 -1.053 -1.783 0.071 -0.5 -0.3 -0.3